# Vibrations, calculated (gas phase, harmonic)

## CO[C@H]1CC[C@H](O[C@H](/C(=N\O)N(C)C)[C@@H]2CCOC2)O1, C13H24N2O5

Frequencies (harmonic, cm-1): 17, 30, 34, 42, 58, 71, 84, 90, 116, 122, 150, 168, 189, 207, 232, 236, 266, 268, 290, 295, 314, 335, 349, 379, 401, 413, 435, 480, 497, 566, 597, 606, 646, 689, 726, 744, 783, 793, 859, 882, 892, 923, 938, 953, 955, 961, 968, 976, 988, 1001, 1013, 1033, 1062, 1071, 1083, 1114, 1123, 1126, 1128, 1141, 1149, 1178, 1180, 1186, 1196, 1219, 1227, 1238, 1244, 1249, 1269, 1288, 1296, 1301, 1326, 1332, 1348, 1350, 1351, 1363, 1381, 1395, 1399, 1404, 1412, 1434, 1441, 1452, 1479, 1480, 1485, 1488, 1496, 1497, 1500, 1502, 1508, 1514, 1523, 1527, 1537, 1664, 2985, 2988, 3003, 3008, 3012, 3033, 3066, 3073, 3084, 3088, 3093, 3093, 3094, 3096, 3103, 3109, 3120, 3128, 3145, 3150, 3151, 3154, 3181, 3852
Zero-point energy: 1002 kJ/mol
Entropy at 298.15 K (vibrations below 60 cm^-1 counted as 60): 633.2 J/(mol K)
Rotational constants (GHz): 0.431, 0.238, 0.199

## C1CC[C@]23C[C@H]2OCC[C@H]3C1, C10H16O

Frequencies (harmonic, cm-1): 123, 154, 201, 259, 295, 317, 372, 380, 415, 457, 493, 522, 552, 662, 671, 792, 821, 851, 858, 905, 911, 920, 949, 956, 998, 1010, 1026, 1047, 1059, 1065, 1096, 1114, 1135, 1142, 1176, 1186, 1201, 1211, 1260, 1278, 1285, 1296, 1333, 1341, 1364, 1370, 1376, 1382, 1394, 1402, 1412, 1429, 1483, 1486, 1490, 1493, 1500, 1505, 1513, 2970, 2987, 3017, 3018, 3020, 3027, 3037, 3067, 3069, 3076, 3082, 3084, 3108, 3134, 3150, 3228
Zero-point energy: 645 kJ/mol
Entropy at 298.15 K (vibrations below 60 cm^-1 counted as 60): 384.6 J/(mol K)
Rotational constants (GHz): 2.062, 0.974, 0.766

## C1CC[C@]23C[C@@H]2OCC[C@H]3C1, C10H16O

Frequencies (harmonic, cm-1): 112, 138, 182, 234, 272, 335, 364, 412, 479, 496, 508, 552, 587, 594, 708, 774, 803, 810, 820, 844, 891, 914, 919, 947, 951, 980, 1028, 1046, 1068, 1070, 1108, 1112, 1124, 1148, 1175, 1187, 1208, 1220, 1252, 1262, 1279, 1292, 1330, 1336, 1345, 1362, 1370, 1374, 1385, 1421, 1446, 1486, 1490, 1493, 1504, 1505, 1508, 1524, 1554, 2969, 3020, 3024, 3027, 3030, 3031, 3041, 3069, 3071, 3073, 3082, 3089, 3094, 3110, 3120, 3220
Zero-point energy: 644 kJ/mol
Entropy at 298.15 K (vibrations below 60 cm^-1 counted as 60): 386.8 J/(mol K)
Rotational constants (GHz): 1.879, 0.989, 0.798